Computed bond strengths (isolated molecules, 298.15 K, machine-learned potential, ±2 kJ/mol)

**O=Cc1ccc2ccc(C(=O)O)nc2c1**

bond: radicals formed, bond dissociation enthalpy (kJ/mol)
- C-H: O=[C]c1ccc2ccc(C(=O)O)nc2c1 + [H], 383
- C-C: [CH]=O + O=C(O)c1ccc2cc[c]cc2n1, 413
- C-C: O=Cc1ccc2cc[c]nc2c1 + O=[C]O, 423
- C-O: O=[C]c1ccc2ccc(C=O)cc2n1 + [OH], 471
- O-H: [O]C(=O)c1ccc2ccc(C=O)cc2n1 + [H], 472
- C-H: O=Cc1ccc2[c]cc(C(=O)O)nc2c1 + [H], 474
- C-H: O=Cc1c[c]c2ccc(C(=O)O)nc2c1 + [H], 475
- C-H: O=Cc1[c]cc2ccc(C(=O)O)nc2c1 + [H], 481
- C-H: O=Cc1[c]c2nc(C(=O)O)ccc2cc1 + [H], 484
- C-H: O=Cc1ccc2c[c]c(C(=O)O)nc2c1 + [H], 486

**O=Cc1ccc2ccc(C(F)(F)F)nc2c1**

- C-H: O=[C]c1ccc2ccc(C(F)(F)F)nc2c1 + [H], 383
- C-C: [CH]=O + FC(F)(F)c1ccc2cc[c]cc2n1, 413
- C-C: O=Cc1ccc2cc[c]nc2c1 + F[C](F)F, 429
- C-H: O=Cc1c[c]c2ccc(C(F)(F)F)nc2c1 + [H], 474
- C-H: O=Cc1ccc2[c]cc(C(F)(F)F)nc2c1 + [H], 474
- C-H: O=Cc1ccc2c[c]c(C(F)(F)F)nc2c1 + [H], 480
- C-H: O=Cc1[c]cc2ccc(C(F)(F)F)nc2c1 + [H], 482
- C-H: O=Cc1[c]c2nc(C(F)(F)F)ccc2cc1 + [H], 485
- C-F: O=Cc1ccc2ccc([C](F)F)nc2c1 + [F], 491

**O=Cc1ccc2ccc(C=O)nc2c1**

- C-H: O=[C]c1ccc2ccc(C=O)nc2c1 + [H], 383
- C-C: O=Cc1ccc2cc[c]nc2c1 + [CH]=O, 389
- C-H: O=[C]c1ccc2ccc(C=O)cc2n1 + [H], 392
- C-C: [CH]=O + O=Cc1ccc2cc[c]cc2n1, 414
- C-H: O=Cc1ccc2[c]cc(C=O)nc2c1 + [H], 472
- C-H: O=Cc1c[c]c2ccc(C=O)nc2c1 + [H], 474
- C-H: O=Cc1[c]cc2ccc(C=O)nc2c1 + [H], 481
- C-H: O=Cc1ccc2c[c]c(C=O)nc2c1 + [H], 483
- C-H: O=Cc1[c]c2nc(C=O)ccc2cc1 + [H], 485

**O=Cc1ccc2ccc(F)cc2n1**

- C-C: [CH]=O + Fc1ccc2cc[c]nc2c1, 389
- C-H: O=[C]c1ccc2ccc(F)cc2n1 + [H], 392
- C-H: O=Cc1c[c]c2ccc(F)cc2n1 + [H], 472
- C-H: O=Cc1ccc2[c]cc(F)cc2n1 + [H], 475
- C-H: O=Cc1ccc2c[c]c(F)cc2n1 + [H], 483
- C-H: O=Cc1[c]cc2ccc(F)cc2n1 + [H], 484
- C-H: O=Cc1ccc2ccc(F)[c]c2n1 + [H], 493
- C-F: O=Cc1ccc2cc[c]cc2n1 + [F], 529

**O=Cc1ccc2ccc(O)nc2c1**

- C-H: O=[C]c1ccc2ccc(O)nc2c1 + [H], 382
- O-H: [O]c1ccc2ccc(C=O)cc2n1 + [H], 411
- C-C: [CH]=O + Oc1ccc2cc[c]cc2n1, 415
- C-H: O=Cc1c[c]c2ccc(O)nc2c1 + [H], 473
- C-H: O=Cc1ccc2[c]cc(O)nc2c1 + [H], 474
- C-H: O=Cc1ccc2c[c]c(O)nc2c1 + [H], 481
- C-H: O=Cc1[c]cc2ccc(O)nc2c1 + [H], 481
- C-O: O=Cc1ccc2cc[c]nc2c1 + [OH], 483
- C-H: O=Cc1[c]c2nc(O)ccc2cc1 + [H], 484

**O=Cc1ccc2ccc(S)nc2c1**

- C-S: O=Cc1ccc2cc[c]nc2c1 + [SH], 355
- S-H: O=Cc1ccc2ccc([S])nc2c1 + [H], 365
- C-H: O=[C]c1ccc2ccc(S)nc2c1 + [H], 382
- C-C: [CH]=O + Sc1ccc2cc[c]cc2n1, 415
- C-H: O=Cc1ccc2[c]cc(S)nc2c1 + [H], 472
- C-H: O=Cc1c[c]c2ccc(S)nc2c1 + [H], 473
- C-H: O=Cc1ccc2c[c]c(S)nc2c1 + [H], 476
- C-H: O=Cc1[c]cc2ccc(S)nc2c1 + [H], 481
- C-H: O=Cc1[c]c2nc(S)ccc2cc1 + [H], 484

**O=Cc1ccc2ccc([N+](=O)[O-])cc2n1**

- C-N: O=Cc1ccc2cc[c]cc2n1 + O=[N+][O-], 302
- C-C: [CH]=O + O=[N+]([O-])c1ccc2cc[c]nc2c1, 389
- C-H: O=[C]c1ccc2ccc([N+](=O)[O-])cc2n1 + [H], 393
- C-H: O=Cc1c[c]c2ccc([N+](=O)[O-])cc2n1 + [H], 473
- C-H: O=Cc1ccc2[c]cc([N+](=O)[O-])cc2n1 + [H], 476
- C-H: O=Cc1[c]cc2ccc([N+](=O)[O-])cc2n1 + [H], 484
- C-H: O=Cc1ccc2c[c]c([N+](=O)[O-])cc2n1 + [H], 485
- C-H: O=Cc1ccc2ccc([N+](=O)[O-])[c]c2n1 + [H], 494

**O=Cc1ccc2ccc([N+](=O)[O-])nc2c1**

- C-N: O=Cc1ccc2cc[c]nc2c1 + O=[N+][O-], 272
- C-H: O=[C]c1ccc2ccc([N+](=O)[O-])nc2c1 + [H], 384
- C-C: [CH]=O + O=[N+]([O-])c1ccc2cc[c]cc2n1, 413
- C-H: O=Cc1c[c]c2ccc([N+](=O)[O-])nc2c1 + [H], 475
- C-H: O=Cc1ccc2[c]cc([N+](=O)[O-])nc2c1 + [H], 476
- C-H: O=Cc1[c]cc2ccc([N+](=O)[O-])nc2c1 + [H], 483
- C-H: O=Cc1ccc2c[c]c([N+](=O)[O-])nc2c1 + [H], 483
- C-H: O=Cc1[c]c2nc([N+](=O)[O-])ccc2cc1 + [H], 486